## Computed conformers of CP(C)[C@@H]1[C@@H]2SC[C@H]2C[C@@H]1Oc1cscc1C(N)=O (gas phase, atoms numbered as in the SMILES, hydrogens last, ±0.004 eV)

| conformer | shape | energy above the lowest (eV) |
| --- | --- | --- |
| 1 | C1-P2-C4-C5 -170°; C9-C10-O11-C12 79°; C10-O11-C12-C13 2°; C15-C16-C17-N18 -175°; C16-C17-N18-H36 -1° | 0.000 |
| 2 | C1-P2-C4-C5 42°; C9-C10-O11-C12 77°; C10-O11-C12-C13 -7°; C15-C16-C17-N18 165°; C16-C17-N18-H36 -8° | 0.110 |
| 3 | C1-P2-C4-C5 43°; C9-C10-O11-C12 149°; C10-O11-C12-C13 7°; C15-C16-C17-N18 -180°; C16-C17-N18-H36 177° | 0.204 |